**Conformers, calculated (isolated molecules, atoms numbered as in the SMILES, hydrogens last, ±0.1 kcal/mol)**

CC(C)[C@@H]1C=CCC[C@@H]1c1ccccc1:

conformer  shape                                  energy above the lowest (kcal/mol)
1          C1-C2-C4-C5 178°; C8-C9-C10-C11 92°    0.00
2          C1-C2-C4-C5 62°; C8-C9-C10-C11 159°    0.66
3          C1-C2-C4-C5 -176°; C8-C9-C10-C11 106°  2.01
4          C1-C2-C4-C5 -159°; C8-C9-C10-C11 158°  2.22

C#CC/C=C/CC=O:

conformer  shape                                                 energy above the lowest (kcal/mol)
1          C2-C3-C4-C5 1°; C4-C5-C6-C7 110°; C5-C6-C7-O8 120°    0.00
2          C2-C3-C4-C5 -3°; C4-C5-C6-C7 124°; C5-C6-C7-O8 1°     0.21
3          C2-C3-C4-C5 123°; C4-C5-C6-C7 -127°; C5-C6-C7-O8 -3°  0.41
4          C2-C3-C4-C5 124°; C4-C5-C6-C7 108°; C5-C6-C7-O8 117°  0.54
5          C2-C3-C4-C5 124°; C4-C5-C6-C7 129°; C5-C6-C7-O8 3°    0.63

C#CC/C=C\CC=O:

conformer  shape                                                  energy above the lowest (kcal/mol)
1          C2-C3-C4-C5 -120°; C4-C5-C6-C7 -78°; C5-C6-C7-O8 114°  0.00
2          C2-C3-C4-C5 -106°; C4-C5-C6-C7 96°; C5-C6-C7-O8 118°   0.07
3          C2-C3-C4-C5 125°; C4-C5-C6-C7 -150°; C5-C6-C7-O8 -2°   0.25
4          C2-C3-C4-C5 119°; C4-C5-C6-C7 131°; C5-C6-C7-O8 1°     0.25
5          C2-C3-C4-C5 134°; C4-C5-C6-C7 -78°; C5-C6-C7-O8 117°   0.33